Isomers, computed (gas phase, 298.15 K)

C18H28N4O (±4 kJ/mol)

isomer	ΔH relative to the lowest isomer listed (kJ/mol)
CC(=O)N[C@H]1CC[C@@H]2CCCC[C@]2(CCCc2ccnnc2)N1	75.0
NCN1CNC[C@H](CO[C@H]2CCc3ncccc3C2)[C@H]2CC[C@@H]21	207.6
C(=C\[C@]12CCCCC[C@@H]1CCCOC2)/n1nnc2c1CCNC2	273.0
C=C[C@]1(N(C)C)NCC[C@H](C)[C@@H]1NC(=O)c1cnccc1CC	106.8
CNc1ccc(NC(=O)N[C@H]2CNC[C@H]3CCCC[C@@H]3C2)cc1	0.0

C6H12O2S (±1.7 kJ/mol)

isomer	ΔH relative to the lowest isomer listed (kJ/mol)
C=CCCCS(C)(=O)=O	105.8
C=C(C)CC(O)(O)SC	61.8
CC/C=C(\O)C[S@](C)=O	122.0
CS[C@H]1C[C@H](CO)CO1	77.4
COC(=O)[C@H](C)CCS	0.0

C14H22N2O2S2 (±1.3 kJ/mol)

isomer	ΔH relative to the lowest isomer listed (kJ/mol)
C#C[C@]1(NS(=O)(=O)[C@@H]2CC[C@H]3CCS[C@H]3C2)CCNC1	8.2
C#C[C@]1(NS(=O)(=O)[C@@H]2CC[C@H]3CCS[C@@H]3C2)CCNC1	10.4
C#C[C@]1(NS(=O)(=O)[C@H]2CC[C@H]3CCS[C@@H]3C2)CCNC1	16.5
C#C[C@]1(NS(=O)(=O)[C@H]2CC[C@@H]3CCS[C@@H]3C2)CCNC1	0.0

C11H13F2NO2 (±3 kJ/mol)

isomer	ΔH relative to the lowest isomer listed (kJ/mol)
COc1ccc(CN(C=O)CC(F)F)cc1	147.4
COc1ccc(COC(=N)CC(F)F)cc1	183.3
CC(=O)O[C@H](Cc1ccc(N)cc1)C(F)F	60.8
C[C@H](CC(F)F)c1ccc(N)c(C(=O)O)c1	0.0
C[C@H](CC(F)F)OC(=O)Cc1ccncc1	87.4
NC[C@H]1CCOc2cccc(C(O)(F)F)c21	83.4

C4H10P2 (±0.7 kJ/mol)

isomer	ΔH relative to the lowest isomer listed (kJ/mol)
CP(C)/C=C\P	3.8
CP(C)/C=C/P	0.0

C14H26FN2O5P (±1.4 kJ/mol)

isomer	ΔH relative to the lowest isomer listed (kJ/mol)
CP(C)CO[C@H]1O[C@@H](C(C)(C)C)N[C@H]([N+](=O)[O-])[C@]2(F)CCO[C@H]12	15.7
CP(C)CO[C@H]1O[C@H](C(C)(C)C)N[C@@H]([N+](=O)[O-])[C@@]2(F)CCO[C@@H]12	1.0
CP(C)CO[C@H]1O[C@H](C(C)(C)C)N[C@@H]([N+](=O)[O-])[C@]2(F)CCO[C@@H]12	0.0
CP(C)CO[C@H]1O[C@H](C(C)(C)C)N[C@@H]([N+](=O)[O-])[C@]2(F)CCO[C@H]12	10.5

C11H10O2 (±2 kJ/mol)

isomer	ΔH relative to the lowest isomer listed (kJ/mol)
C(=COc1ccccc1)=C[C@H]1CO1	297.3
C#CCOC(=O)Cc1ccccc1	121.2
Cc1ccc(-c2ccc(O)o2)cc1	0.0
C#CC[C@H](C=O)/C=C/c1ccco1	264.6

C8H10N2OS (±0.9 kJ/mol)

isomer	ΔH relative to the lowest isomer listed (kJ/mol)
C=C[C@H](NC(C)=O)S/C=C/C#N	0.0
C=C[C@H](NC(C)=O)S/C=C\C#N	0.6